Reaction energies (calculated, isolated molecules, 298.15 K, from a machine-learned potential, ±0.04 eV)

| reaction | heat of reaction (eV) | Gibbs energy of reaction (eV) |
| --- | --- | --- |
| COc1ccc(C2=CC2CC#N)cc1 + O[N+](=O)[O-] → COc1ccc(C2=CC2CC#N)cc1[N+](=O)[O-] + O | -1.043 | -0.979 |
| COc1ccc(C2=CC2CC#N)cc1 + ClCl → COc1ccc(C2=CC2(Cl)CC#N)cc1 + Cl | -1.433 | -1.400 |
| COc1ccc(C2=CC2CC#N)cc1 + ClCl → COc1ccc(C2=CC2CC#N)c(Cl)c1 + Cl | -1.274 | -1.241 |
| COc1ccc(C2=CC2CC#N)cc1 + O[N+](=O)[O-] → COc1ccc(C2=CC2CC#N)c([N+](=O)[O-])c1 + O | -1.167 | -1.086 |